Relaxed molecules, computed positions (Å). Atoms in no particular order

atom x y z
H1 2.418 1.333 -0.446
N2 -0.952 -1.651 2.494
N3 1.318 1.048 -2.841
O4 -0.123 -3.564 1.362
C5 1.415 0.939 -0.388
C6 0.814 0.637 0.827
C7 -0.517 -2.585 1.865
C8 -0.601 0.227 -1.542
H9 -0.664 0.327 2.997
H10 1.359 0.794 1.747
C11 -1.112 -0.242 2.184
H12 -2.178 -0.021 2.176
C13 -1.185 -0.068 -0.319
H14 -2.193 -0.458 -0.288
C15 -0.485 0.135 0.871
O16 0.659 0.856 -3.851
H17 -1.122 0.080 -2.475
C18 0.692 0.728 -1.550
O19 2.457 1.487 -2.822

Bonds of each atom but hydrogen, with their lengths:
N2: C7 1.207, C11 1.452
N3: O16 1.221, C18 1.470, O19 1.221
O4: C7 1.169
C5: H1 1.079, C6 1.389, C18 1.385
C6: C5 1.389, H10 1.081, C15 1.393
C7: N2 1.207, O4 1.169
C8: C13 1.387, H17 1.079, C18 1.387
C11: N2 1.452, H9 1.089, H12 1.089, C15 1.503
C13: C8 1.387, H14 1.081, C15 1.395
C15: C6 1.393, C11 1.503, C13 1.395
O16: N3 1.221
C18: N3 1.470, C5 1.385, C8 1.387
O19: N3 1.221

Double bonds: N2=C7, N3=O16, O4=C7
Aromatic bonds: C5:C6, C5:C18, C6:C15, C8:C13, C8:C18, C13:C15

SMILES: O=C=NCc1ccc([N+](=O)[O-])cc1

Atoms in the order of the SMILES: O4, C7, N2, C11, C15, C6, C5, C18, N3, O16, O19, C8, C13

atom x y z
Cl1 -2.263 -0.242 2.698
H2 0.074 -0.415 2.501
C3 1.103 -0.803 -1.667
C4 0.264 0.961 -0.387
C5 -0.595 0.512 0.726
O6 0.243 0.216 -1.622
F7 0.993 -1.403 -2.838
F8 0.870 -1.718 -0.709
H9 -0.765 -1.484 1.374
F10 2.376 -0.418 -1.512
C11 -0.749 -0.482 1.794
H12 -1.754 2.291 -0.144
C13 -1.017 1.534 0.043
H14 1.220 1.452 -0.256

Bonds of each atom but hydrogen, with their lengths:
Cl1: C11 1.780
C3: O6 1.334, F7 1.320, F8 1.345, F10 1.339
C4: C5 1.476, O6 1.442, C13 1.468, H14 1.083
C5: C4 1.476, C11 1.467, C13 1.300
O6: C3 1.334, C4 1.442
F7: C3 1.320
F8: C3 1.345
F10: C3 1.339
C11: Cl1 1.780, H2 1.087, C5 1.467, H9 1.087
C13: C4 1.468, C5 1.300, H12 1.073

Double bond: C5=C13

SMILES: FC(F)(F)O[C@H]1C=C1CCl

Atoms in the order of the SMILES: F7, C3, F10, F8, O6, C4, C13, C5, C11, Cl1

atom x y z
C1 0.837 -0.103 -0.530
H2 1.253 -0.832 -1.234
H3 1.603 0.648 -0.335
C4 0.460 -0.782 0.779
F5 -1.677 0.897 -2.842
H6 -0.160 -0.412 -2.930
C7 -0.635 0.306 -2.266
C8 -0.096 0.183 1.818
H9 1.358 -1.256 1.181
H10 -0.275 -1.567 0.595
H11 -1.383 0.978 0.627
O12 -1.405 0.626 1.524
H13 -0.157 -0.316 2.785
H14 0.589 1.031 1.929
N15 -0.310 0.598 -1.099

Bonds of each atom but hydrogen, with their lengths:
C1: H2 1.095, H3 1.090, C4 1.522, N15 1.460
C4: C1 1.522, C8 1.523, H9 1.092, H10 1.091
F5: C7 1.329
C7: F5 1.329, H6 1.087, N15 1.246
C8: C4 1.523, O12 1.413, H13 1.090, H14 1.096
O12: C8 1.413, H11 0.964
N15: C1 1.460, C7 1.246

Double bond: C7=N15

SMILES: OCCC/N=C/F

Atoms in the order of the SMILES: O12, C8, C4, C1, N15, C7, F5

atom x y z
F1 -1.360 2.850 -0.009
H2 2.421 -2.658 -0.136
O3 -1.077 0.937 1.104
O4 0.683 -0.436 -1.531
C5 0.673 -0.680 0.679
C6 -0.271 0.271 0.235
F7 -2.599 2.342 1.670
H8 2.257 -2.250 -1.759
C9 -1.963 1.855 0.620
H10 0.892 -0.989 1.682
C11 1.236 -1.078 -0.495
F12 -2.849 1.314 -0.199
N13 2.261 -1.928 -0.806
N14 -0.303 0.448 -1.055

Bonds of each atom but hydrogen, with their lengths:
F1: C9 1.323
O3: C6 1.360, C9 1.365
O4: C11 1.338, N14 1.407
C5: C6 1.412, H10 1.072, C11 1.361
C6: O3 1.360, C5 1.412, N14 1.302
F7: C9 1.321
C9: F1 1.323, O3 1.365, F7 1.321, F12 1.322
C11: O4 1.338, C5 1.361, N13 1.367
F12: C9 1.322
N13: H2 1.004, H8 1.006, C11 1.367
N14: O4 1.407, C6 1.302

Aromatic bonds: O4:C11, O4:N14, C5:C6, C5:C11, C6:N14

SMILES: Nc1cc(OC(F)(F)F)no1

Atoms in the order of the SMILES: N13, C11, C5, C6, O3, C9, F7, F12, F1, N14, O4